**Computed enthalpies of homolysis (isolated molecules, 298.15 K, ±2 kJ/mol)**

**CN(C)COCOCc1ccccc1**

| bond | radicals formed | enthalpy of homolysis (kJ/mol) |
| --- | --- | --- |
| C-N | [CH3] + C[N]COCOCc1ccccc1 | 337 |
| C-N | C[N]C + [CH2]OCOCc1ccccc1 | 342 |
| C-O | [CH2]N(C)C + [O]COCc1ccccc1 | 340 |
| C-O | CN(C)C[O] + [CH2]OCc1ccccc1 | 374 |
| C-O | [CH2]OCN(C)C + [O]Cc1ccccc1 | 374 |
| C-O | CN(C)COC[O] + [CH2]c1ccccc1 | 307 |
| C-C | [CH2]OCOCN(C)C + [c]1ccccc1 | 420 |
| C-H | [CH2]N(C)COCOCc1ccccc1 + [H] | 392 |
| C-H | CN(C)[CH]OCOCc1ccccc1 + [H] | 394 |
| C-H | CN(C)CO[CH]OCc1ccccc1 + [H] | 409 |
| C-H | CN(C)COCO[CH]c1ccccc1 + [H] | 353 |
| C-H | CN(C)COCOCc1[c]cccc1 + [H] | 472 |
| C-H | CN(C)COCOCc1c[c]ccc1 + [H] | 471 |
| C-H | CN(C)COCOCc1cc[c]cc1 + [H] | 472 |

**CN=C(C)c1ccc(C)cc1**

| bond | radicals formed | enthalpy of homolysis (kJ/mol) |
| --- | --- | --- |
| C-N | [CH3] + CC(=[N])c1ccc(C)cc1 | 303 |
| C-C | CN=[C]c1ccc(C)cc1 + [CH3] | 362 |
| C-C | C[C]=NC + Cc1cc[c]cc1 | 421 |
| C-C | CN=C(C)c1cc[c]cc1 + [CH3] | 433 |
| C-H | [CH2]N=C(C)c1ccc(C)cc1 + [H] | 348 |
| C-H | [CH2]C(=NC)c1ccc(C)cc1 + [H] | 384 |
| C-H | CN=C(C)c1[c]cc(C)cc1 + [H] | 464 |
| C-H | CN=C(C)c1c[c]c(C)cc1 + [H] | 469 |
| C-H | [CH2]c1ccc(C(C)=NC)cc1 + [H] | 370 |

**CC#CC(CS)CC=O**

| bond | radicals formed | enthalpy of homolysis (kJ/mol) |
| --- | --- | --- |
| C-C | [CH3] + [C]#CC(CS)CC=O | 526 |
| C-C | [C]#CC + O=CC[CH]CS | 513 |
| C-C | CC#C[CH]CC=O + [CH2]S | 306 |
| C-S | [CH2]C(C#CC)CC=O + [SH] | 322 |
| C-C | CC#C[CH]CS + [CH2]C=O | 298 |
| C-C | [CH2]C(C#CC)CS + [CH]=O | 358 |
| C-H | [CH2]C#CC(CS)CC=O + [H] | 381 |
| C-H | CC#C[C](CS)CC=O + [H] | 365 |
| C-H | CC#CC([CH]S)CC=O + [H] | 396 |
| S-H | CC#CC(C[S])CC=O + [H] | 367 |
| C-H | CC#CC([CH]C=O)CS + [H] | 386 |
| C-H | CC#CC(CS)C[C]=O + [H] | 375 |

**CONC(=O)O**

| bond | radicals formed | enthalpy of homolysis (kJ/mol) |
| --- | --- | --- |
| C-O | [CH3] + [O]NC(=O)O | 233 |
| N-O | C[O] + [NH]C(=O)O | 252 |
| C-N | CO[NH] + O=[C]O | 329 |
| C-O | CON[C]=O + [OH] | 448 |
| C-H | [CH2]ONC(=O)O + [H] | 415 |
| N-H | CO[N]C(=O)O + [H] | 366 |
| O-H | CONC([O])=O + [H] | 462 |

**O=C(O)CC(=O)NCO**

| bond | radicals formed | enthalpy of homolysis (kJ/mol) |
| --- | --- | --- |
| C-O | O=[C]CC(=O)NCO + [OH] | 462 |
| C-C | O=[C]O + [CH2]C(=O)NCO | 373 |
| C-C | [CH2]C(=O)O + O=[C]NCO | 357 |
| C-N | O=[C]CC(=O)O + [NH]CO | 423 |
| C-N | [NH]C(=O)CC(=O)O + [CH2]O | 420 |
| C-O | [CH2]NC(=O)CC(=O)O + [OH] | 391 |
| O-H | [O]C(=O)CC(=O)NCO + [H] | 468 |
| C-H | O=C(O)[CH]C(=O)NCO + [H] | 389 |
| N-H | O=C(O)CC(=O)[N]CO + [H] | 466 |
| C-H | O=C(O)CC(=O)N[CH]O + [H] | 386 |
| O-H | [O]CNC(=O)CC(=O)O + [H] | 451 |

**CC(=O)Oc1cscc1C(C)(C)C**

| bond | radicals formed | enthalpy of homolysis (kJ/mol) |
| --- | --- | --- |
| C-C | [CH3] + CC(C)(C)c1cscc1O[C]=O | 392 |
| C-O | C[C]=O + CC(C)(C)c1cscc1[O] | 294 |
| C-O | CC([O])=O + CC(C)(C)c1[c]csc1 | 417 |
| C-C | CC(=O)Oc1[c]csc1 + C[C](C)C | 432 |
| C-C | C[C](C)c1cscc1OC(C)=O + [CH3] | 329 |
| C-H | [CH2]C(=O)Oc1cscc1C(C)(C)C + [H] | 410 |
| C-H | CC(=O)Oc1[c]scc1C(C)(C)C + [H] | 491 |
| C-H | CC(=O)Oc1cs[c]c1C(C)(C)C + [H] | 489 |
| C-H | [CH2]C(C)(C)c1cscc1OC(C)=O + [H] | 428 |